# Reaction enthalpies from bond strengths, computed (gas phase, 298.15 K, bond dissociation enthalpies in kJ/mol, machine-learned potential, ±2 kJ/mol)

SC1CCCCN1 + chloromethane (CCl) → methanethiol (CS) + ClC1CCCCN1
Broken: S-C in SC1CCCCN1 290.1, C-Cl in chloromethane (CCl) 349.7
Formed: S-C in methanethiol (CS) 311.1, C-Cl in ClC1CCCCN1 350.3
ΔH = 639.8 - 661.4 = -21.6 kJ/mol